**Enthalpies of isomers of C11H12OS, calculated (gas phase, 298.15 K, from a machine-learned potential, ±2 kJ/mol)**

| isomer | ΔH relative to the lowest isomer listed (kJ/mol) |
| --- | --- |
| CC(C)c1ccc2cc(S)oc2c1 | 0.0 |
| O=C[C@H](/C=C\S)Cc1ccccc1 | 65.5 |
| CS/C=C/C=C/C=C/c1ccco1 | 168.7 |
| C=CC(C=C)O/C=C\c1cccs1 | 208.3 |
| C[S@](=O)C=C=CCc1ccccc1 | 214.7 |